Conformers (calculated, gas phase, atoms numbered as in the SMILES, hydrogens last, ±0.1 kcal/mol)

CC(=O)CCC(=O)/C=C/c1ccccc1:

conformer,shape,relative energy (kcal/mol)
1,C1-C2-C4-C5 147°; C2-C4-C5-C6 -66°; C4-C5-C6-O7 -1°; C5-C6-C8-C9 -1°; C8-C9-C10-C11 5°,0.00
2,C1-C2-C4-C5 147°; C2-C4-C5-C6 -66°; C4-C5-C6-O7 0°; C5-C6-C8-C9 179°; C8-C9-C10-C11 2°,0.11
3,C1-C2-C4-C5 174°; C2-C4-C5-C6 178°; C4-C5-C6-O7 -1°; C5-C6-C8-C9 0°; C8-C9-C10-C11 -3°,0.91
4,C1-C2-C4-C5 -178°; C2-C4-C5-C6 177°; C4-C5-C6-O7 -1°; C5-C6-C8-C9 178°; C8-C9-C10-C11 -5°,1.15

CC(=O)CCC(=O)/C=C\c1ccccc1:

conformer,shape,relative energy (kcal/mol)
1,C1-C2-C4-C5 -151°; C2-C4-C5-C6 64°; C4-C5-C6-O7 5°; C5-C6-C8-C9 50°; C8-C9-C10-C11 36°,0.00
2,C1-C2-C4-C5 163°; C2-C4-C5-C6 -63°; C4-C5-C6-O7 -14°; C5-C6-C8-C9 -145°; C8-C9-C10-C11 -147°,0.75
3,C1-C2-C4-C5 147°; C2-C4-C5-C6 -69°; C4-C5-C6-O7 10°; C5-C6-C8-C9 60°; C8-C9-C10-C11 36°,0.90
4,C1-C2-C4-C5 178°; C2-C4-C5-C6 -64°; C4-C5-C6-O7 -36°; C5-C6-C8-C9 35°; C8-C9-C10-C11 49°,1.39
5,C1-C2-C4-C5 174°; C2-C4-C5-C6 -65°; C4-C5-C6-O7 -32°; C5-C6-C8-C9 25°; C8-C9-C10-C11 55°,1.45